Distorted molecules, computed positions (Å) and forces (eV/Å, ±0.009). Atoms in the order of the SMILES, hydrogens last

**Nc1ccc(C[C@@](N)(O)c2ccco2)cc1**

Energy above the relaxed shape: 1.089 eV

atom	x (Å)	y (Å)	z (Å)	Fx (eV/Å)	Fy (eV/Å)	Fz (eV/Å)
N1	3.502	1.019	2.596	-0.012	-0.009	-0.022
C2	2.345	0.418	2.093	-0.013	-0.005	0.028
C3	1.147	0.467	2.806	0.018	0.013	-0.008
C4	-0.012	-0.084	2.270	-0.005	-0.006	-0.004
C5	-0.015	-0.697	1.017	-0.009	0.004	0.009
C6	-1.284	-1.238	0.423	0.004	-0.009	0.007
C7	-1.991	-0.229	-0.498	-0.007	-0.021	0.001
N8	-3.245	-0.790	-0.916	-0.003	0.009	0.012
O9	-2.227	0.993	0.197	0.007	0.002	-0.024
C10	-1.157	0.076	-1.708	-0.006	0.124	0.020
C11	-0.713	1.243	-2.240	-0.031	-0.080	0.015
C12	0.078	0.887	-3.381	0.149	0.001	-0.213
C13	0.052	-0.466	-3.446	1.747	-3.154	-2.731
O14	-0.696	-0.981	-2.433	0.162	-0.204	-0.247
C15	1.190	-0.740	0.312	-0.012	-0.003	-0.010
C16	2.351	-0.195	0.837	-0.005	0.009	0.005
H17	4.356	0.624	2.241	0.012	0.004	-0.002
H18	3.525	1.090	3.599	-0.001	0.004	0.019
H19	1.123	0.937	3.780	-0.001	-0.005	-0.004
H20	-0.930	-0.043	2.843	0.006	0.001	0.000
H21	-1.991	-1.493	1.217	0.009	0.001	-0.016
H22	-1.092	-2.138	-0.159	-0.005	0.003	0.004
H23	-3.832	-0.933	-0.102	0.002	-0.004	-0.007
H24	-3.721	-0.136	-1.524	0.000	-0.007	-0.003
H25	-1.399	1.261	0.611	0.008	-0.004	0.012
H26	-0.930	2.227	-1.866	0.014	-0.006	-0.009
H27	0.591	1.547	-4.057	0.000	-0.007	0.002
H28	0.615	-1.396	-4.321	-2.042	3.352	3.170
H29	1.218	-1.208	-0.664	0.006	-0.001	0.004
H30	3.272	-0.237	0.271	0.010	-0.003	-0.011

Bond to hydrogen, length, relaxed length, force on H away from its neighbour:
N1–H17 1.006 1.006 0.009
N1–H18 1.006 1.006 0.019
C3–H19 1.082 1.082 -0.006
C4–H20 1.083 1.083 -0.005
C6–H21 1.093 1.093 -0.018
C6–H22 1.089 1.089 -0.005
N8–H23 1.014 1.014 -0.006
N8–H24 1.012 1.012 -0.003
O9–H25 0.964 0.964 0.011
C11–H26 1.075 1.075 -0.011
C12–H27 1.075 1.075 -0.006
C13–H28 1.396 1.074 -5.045
C15–H29 1.083 1.083 -0.003
C16–H30 1.082 1.082 0.014

**COCCC=C=C[C@@H]1CO1**

Energy above the relaxed shape: 1.512 eV

atom	x (Å)	y (Å)	z (Å)	Fx (eV/Å)	Fy (eV/Å)	Fz (eV/Å)
C1	2.134	0.301	-1.006	-1.251	2.176	-1.868
O2	1.496	0.318	0.217	-0.053	-1.218	1.581
C3	0.855	1.499	0.561	0.086	2.076	-1.160
C4	0.053	1.393	1.874	3.024	1.267	-0.434
C5	-1.141	0.613	1.786	-1.691	-2.577	-3.628
C6	-1.563	0.041	0.617	-1.534	0.867	-0.243
C7	-2.153	-0.388	-0.556	4.898	-1.493	4.443
C8	-1.546	-1.715	-1.097	-8.325	2.973	-0.949
C9	-0.383	-2.262	-0.715	6.210	-3.698	3.105
O10	-0.486	-1.594	-1.960	1.015	-0.238	-1.494
H11	2.908	1.107	-1.116	-0.385	-0.676	0.301
H12	2.547	-0.666	-1.169	0.365	-0.648	-0.052
H13	1.343	0.517	-1.813	1.135	-0.428	0.758
H14	1.646	2.302	0.659	-0.750	-0.518	0.095
H15	0.217	1.816	-0.326	0.312	-0.224	1.016
H16	-0.172	2.416	2.238	0.226	-0.451	-0.168
H17	0.784	0.938	2.576	-0.552	0.277	-0.021
H18	-1.573	0.312	2.692	-0.916	-0.380	1.037
H19	-2.812	0.206	-1.072	-1.490	1.010	-1.218
H20	-2.452	-2.318	-1.427	1.508	0.117	0.099
H21	-0.204	-3.430	-0.725	-0.541	2.401	-0.259
H22	0.333	-1.749	0.012	-1.292	-0.617	-0.940

Bond to hydrogen, length, relaxed length, force on H away from its neighbour:
C1–H11 1.123 1.094 -0.780
C1–H12 1.064 1.086 0.739
C1–H13 1.150 1.093 -1.392
C3–H14 1.131 1.097 -0.884
C3–H15 1.138 1.098 -1.030
C4–H16 1.109 1.092 -0.517
C4–H17 1.111 1.091 -0.490
C5–H18 1.048 1.085 1.383
C7–H19 1.026 1.084 2.154
C8–H20 1.137 1.085 -1.292
C9–H21 1.182 1.082 -2.453
C9–H22 1.142 1.082 -1.685